Computed geometry (isolated molecules, Å, at the energy minimum)

COC(=O)CNCc1ccccc1, C10H13NO2:

Rotational constants (GHz): 1.565, 0.408, 0.368

26
COC(=O)CNCc1ccccc1 C10H13NO2
C -2.96 0.63 -2.96
O -2.05 1.10 -1.96
C -0.77 0.75 -2.15
O -0.39 0.07 -3.08
C 0.14 1.36 -1.10
N 1.46 0.77 -1.04
C 1.44 -0.61 -0.54
C 1.08 -0.65 0.93
C 1.72 0.19 1.84
C 1.40 0.13 3.19
C 0.43 -0.76 3.65
C -0.21 -1.60 2.74
C 0.12 -1.54 1.39
H -2.69 1.03 -3.93
H -3.93 0.98 -2.65
H -2.93 -0.46 -3.00
H 0.22 2.42 -1.32
H -0.35 1.27 -0.13
H 1.86 0.77 -1.96
H 2.45 -1.00 -0.68
H 0.76 -1.25 -1.10
H 2.46 0.89 1.48
H 1.90 0.79 3.89
H 0.18 -0.79 4.70
H -0.96 -2.29 3.09
H -0.39 -2.19 0.69

COCNCC(C)C, C6H15NO:

Rotational constants (GHz): 4.977, 0.795, 0.722

23
COCNCC(C)C C6H15NO
C -3.08 -2.09 0.92
O -1.80 -1.74 0.44
C -1.12 -0.89 1.35
N 0.17 -0.53 0.87
C 0.16 0.21 -0.39
C 1.55 0.69 -0.76
C 2.10 1.67 0.26
C 1.54 1.30 -2.16
H -3.54 -2.74 0.19
H -3.71 -1.21 1.07
H -3.01 -2.62 1.88
H -1.71 0.02 1.49
H -1.02 -1.40 2.31
H 0.74 -1.36 0.78
H -0.26 -0.38 -1.21
H -0.50 1.08 -0.26
H 2.21 -0.19 -0.78
H 3.12 1.97 0.02
H 1.48 2.58 0.27
H 2.08 1.25 1.26
H 2.54 1.63 -2.45
H 1.18 0.59 -2.90
H 0.88 2.17 -2.18